## Isomers, calculated (gas phase, 298.15 K)

### C12H15N5OS2 (±0.013 eV)

isomer,relative enthalpy (eV)
N#Cc1nnc(NC[C@H]2[C@H]3CSC[C@]34COCN[C@H]24)s1,0.000
N#Cc1nnc(NC[C@H]2[C@@H]3CSC[C@@]34COCN[C@H]24)s1,0.459
N#Cc1nnc(NC[C@H]2[C@@H]3CSC[C@]34COCN[C@H]24)s1,0.761

### C8H11BOS (±0.02 eV)

isomer,relative enthalpy (eV)
CSCBOc1ccccc1,0.000
COc1ccc(CBS)cc1,0.723
CC(=O)CBCc1cccs1,1.314
C[S@](=O)CBc1ccccc1,1.806

### C9H13NO2 (±0.01 eV)

isomer,relative enthalpy (eV)
CC#CC/C(=N\CC(C)=O)OC,0.000
CC#CC/C(=N/CC(C)=O)OC,0.154